Enthalpies of isomers (calculated, gas phase, 298.15 K):

C13H18N2OS2 (±1.2 kJ/mol):

| isomer | relative enthalpy (kJ/mol) |
| --- | --- |
| C[C@]1(S)CC[C@H](N)C[C@@]1(C=O)/N=C/c1cccs1 | 0.0 |
| C[C@]1(S)CC[C@H](N)C[C@@]1(C=O)/N=C\c1cccs1 | 31.8 |
| C[C@]1(S)CC[C@@H](N)C[C@]1(C=O)/N=C/c1cccs1 | 2.8 |
| C[C@]1(S)CC[C@H](N)C[C@]1(C=O)/N=C/c1cccs1 | 6.7 |

C10H14N2O3Si (±3 kJ/mol):

| isomer | relative enthalpy (kJ/mol) |
| --- | --- |
| CC(=O)c1cccnc1[Si](C)(C)C[N+](=O)[O-] | 0.0 |
| C[Si](C)(C)c1ccc([N+](=O)[O-])c(/C=N/O)c1 | 145.0 |

C14H18N4O4S (±4 kJ/mol):

| isomer | relative enthalpy (kJ/mol) |
| --- | --- |
| C#CO/N=C(\COCC(C)=O)c1cc(NCOCSC)cnn1 | 429.7 |
| CCOc1cc(NS(=O)(=O)c2ccnc(N)c2C)ccc1NO | 0.0 |

C15H18F2N2O2S (±1.3 kJ/mol):

| isomer | relative enthalpy (kJ/mol) |
| --- | --- |
| O=C(O[C@H]1CNCN[C@]2(C(F)F)CSC[C@@H]12)c1ccccc1 | 16.6 |
| O=C(O[C@H]1CNCN[C@@]2(C(F)F)CSC[C@H]12)c1ccccc1 | 13.8 |
| O=C(O[C@H]1CNCN[C@]2(C(F)F)CSC[C@H]12)c1ccccc1 | 11.9 |
| O=C(O[C@H]1CNCN[C@@]2(C(F)F)CSC[C@@H]12)c1ccccc1 | 0.0 |

C9H11N (±0.8 kJ/mol):

| isomer | relative enthalpy (kJ/mol) |
| --- | --- |
| C/C=C\c1cccc(N)c1 | 8.0 |
| C/C=C/c1cccc(N)c1 | 0.0 |

C12H17NO2S (±3 kJ/mol):

| isomer | relative enthalpy (kJ/mol) |
| --- | --- |
| CS(=O)(=O)N1CC[C@H](Cc2ccccc2)C1 | 6.5 |
| O[C@H]1CCC[C@H](Nc2ccccc2S)CO1 | 0.0 |
| CN(C[S@](C)=O)C(=O)CCc1ccccc1 | 28.9 |
| C=CCNS(=O)(=O)c1cccc(C(C)C)c1 | 62.8 |
| O=S(=O)(CC1CC1)NCCc1ccccc1 | 80.3 |